**Computed conformers (gas phase, atoms numbered as in the SMILES, hydrogens last, from a machine-learned potential, ±0.1 kcal/mol)**

C[C@@H](C[C@@H](O)c1ccc[nH]1)[C@@H]1CC[C@@H](NN)C[C@@H]1[Si](C)(C)C:

| conformer | shape | energy above the lowest (kcal/mol) |
| --- | --- | --- |
| 1 | C1-C2-C3-C4 -97°; C2-C3-C4-O5 59°; C3-C4-O5-H30 179°; C3-C4-C6-C7 112°; C1-C2-C11-C12 169°; C2 on C11 equatorial; N15 on C14 equatorial; Si19 on C18 axial | 0.00 |
| 2 | C1-C2-C3-C4 -86°; C2-C3-C4-O5 173°; C3-C4-O5-H30 162°; C3-C4-C6-C7 -69°; C1-C2-C11-C12 166°; C2 on C11 axial; N15 on C14 axial; Si19 on C18 equatorial | 1.01 |
| 3 | C1-C2-C3-C4 -87°; C2-C3-C4-O5 -66°; C3-C4-O5-H30 -172°; C3-C4-C6-C7 84°; C1-C2-C11-C12 53°; C2 on C11 equatorial; N15 on C14 equatorial; Si19 on C18 axial | 1.38 |
| 4 | C1-C2-C3-C4 -72°; C2-C3-C4-O5 78°; C3-C4-O5-H30 176°; C3-C4-C6-C7 111°; C1-C2-C11-C12 -85°; C2 on C11 equatorial; N15 on C14 equatorial; Si19 on C18 axial | 1.66 |
| 5 | C1-C2-C3-C4 -58°; C2-C3-C4-O5 88°; C3-C4-O5-H30 177°; C3-C4-C6-C7 111°; C1-C2-C11-C12 174°; C2 on C11 equatorial; N15 on C14 equatorial; Si19 on C18 axial | 1.84 |

C[C@@H](C[C@@H](O)c1ccc[nH]1)[C@@H]1CC[C@@H](NN)C[C@H]1[Si](C)(C)C:

| conformer | shape | energy above the lowest (kcal/mol) |
| --- | --- | --- |
| 1 | C1-C2-C3-C4 -57°; C2-C3-C4-O5 174°; C3-C4-O5-H30 169°; C3-C4-C6-C7 -97°; C1-C2-C11-C12 -66°; C2 on C11 equatorial; N15 on C14 equatorial; Si19 on C18 equatorial | 0.00 |
| 2 | C1-C2-C3-C4 -84°; C2-C3-C4-O5 171°; C3-C4-O5-H30 161°; C3-C4-C6-C7 -69°; C1-C2-C11-C12 -65° | 1.87 |
| 3 | C1-C2-C3-C4 -57°; C2-C3-C4-O5 -44°; C3-C4-O5-H30 60°; C3-C4-C6-C7 30°; C1-C2-C11-C12 -65°; C2 on C11 equatorial; N15 on C14 equatorial; Si19 on C18 equatorial | 3.00 |
| 4 | C1-C2-C3-C4 -68°; C2-C3-C4-O5 73°; C3-C4-O5-H30 59°; C3-C4-C6-C7 20°; C1-C2-C11-C12 -59° | 3.84 |
| 5 | C1-C2-C3-C4 -89°; C2-C3-C4-O5 63°; C3-C4-O5-H30 179°; C3-C4-C6-C7 108°; C1-C2-C11-C12 -65° | 3.86 |

C[C@@H](C[C@@H](O)c1ccc[nH]1)[C@H]1CC[C@@H](NN)C[C@@H]1[Si](C)(C)C:

| conformer | shape | energy above the lowest (kcal/mol) |
| --- | --- | --- |
| 1 | C1-C2-C3-C4 -180°; C2-C3-C4-O5 51°; C3-C4-O5-H30 85°; C3-C4-C6-C7 -155°; C1-C2-C11-C12 -66°; C2 on C11 equatorial; N15 on C14 axial; Si19 on C18 equatorial | 0.00 |
| 2 | C1-C2-C3-C4 43°; C2-C3-C4-O5 56°; C3-C4-O5-H30 176°; C3-C4-C6-C7 107°; C1-C2-C11-C12 39°; C2 on C11 axial; N15 on C14 equatorial; Si19 on C18 axial | 1.61 |
| 3 | C1-C2-C3-C4 44°; C2-C3-C4-O5 60°; C3-C4-O5-H30 164°; C3-C4-C6-C7 -86°; C1-C2-C11-C12 39°; C2 on C11 axial; N15 on C14 equatorial; Si19 on C18 axial | 2.69 |
| 4 | C1-C2-C3-C4 -172°; C2-C3-C4-O5 155°; C3-C4-O5-H30 171°; C3-C4-C6-C7 126°; C1-C2-C11-C12 -64°; C2 on C11 axial; N15 on C14 equatorial; Si19 on C18 axial | 3.42 |
| 5 | C1-C2-C3-C4 12°; C2-C3-C4-O5 68°; C3-C4-O5-H30 178°; C3-C4-C6-C7 105°; C1-C2-C11-C12 -61°; C2 on C11 equatorial; N15 on C14 axial; Si19 on C18 equatorial | 3.58 |

C[C@@H](C[C@@H]1CCC[C@H](C(N)=O)C1)c1cnccc1O:

| conformer | shape | energy above the lowest (kcal/mol) |
| --- | --- | --- |
| 1 | C1-C2-C3-C4 177°; C2-C3-C4-C5 180°; C7-C8-C9-N10 121°; C8-C9-N10-H34 5°; C1-C2-C13-C14 -74°; C3 on C4 equatorial; C9 on C8 equatorial | 0.00 |
| 2 | C1-C2-C3-C4 -56°; C2-C3-C4-C5 -58°; C7-C8-C9-N10 126°; C8-C9-N10-H34 0°; C1-C2-C13-C14 121°; C3 on C4 equatorial; C9 on C8 equatorial | 1.05 |
| 3 | C1-C2-C3-C4 -173°; C2-C3-C4-C5 -89°; C7-C8-C9-N10 119°; C8-C9-N10-H34 -177°; C1-C2-C13-C14 118°; C3 on C4 equatorial; C9 on C8 equatorial | 1.31 |
| 4 | C1-C2-C3-C4 -53°; C2-C3-C4-C5 -58°; C7-C8-C9-N10 124°; C8-C9-N10-H34 -1°; C1-C2-C13-C14 120°; C3 on C4 equatorial; C9 on C8 equatorial | 2.05 |
| 5 | C1-C2-C3-C4 -101°; C2-C3-C4-C5 -176°; C7-C8-C9-N10 113°; C8-C9-N10-H34 -180°; C1-C2-C13-C14 111°; C3 on C4 equatorial; C9 on C8 equatorial | 2.51 |

C[C@@H](C[C@H]1CCC[C@@H](C(N)=O)C1)c1cnccc1O:

| conformer | shape | energy above the lowest (kcal/mol) |
| --- | --- | --- |
| 1 | C1-C2-C3-C4 173°; C2-C3-C4-C5 60°; C7-C8-C9-N10 10°; C8-C9-N10-H34 -177°; C1-C2-C13-C14 111°; C3 on C4 equatorial; C9 on C8 equatorial | 0.00 |
| 2 | C1-C2-C3-C4 177°; C2-C3-C4-C5 62°; C7-C8-C9-N10 70°; C8-C9-N10-H34 -174°; C1-C2-C13-C14 114°; C3 on C4 equatorial; C9 on C8 equatorial | 0.60 |
| 3 | C1-C2-C3-C4 -60°; C2-C3-C4-C5 180°; C7-C8-C9-N10 -110°; C8-C9-N10-H34 5°; C1-C2-C13-C14 -102°; C3 on C4 equatorial; C9 on C8 equatorial | 1.23 |
| 4 | C1-C2-C3-C4 50°; C2-C3-C4-C5 64°; C7-C8-C9-N10 -120°; C8-C9-N10-H34 2°; C1-C2-C13-C14 -14°; C3 on C4 equatorial; C9 on C8 equatorial | 2.15 |
| 5 | C1-C2-C3-C4 -62°; C2-C3-C4-C5 100°; C7-C8-C9-N10 -120°; C8-C9-N10-H34 3°; C1-C2-C13-C14 -25°; C3 on C4 equatorial; C9 on C8 equatorial | 2.16 |

C[C@@H](C[C@@H]1CCC[C@@H]2CN[C@H]21)c1c[nH]c(O)c1:

| conformer | shape | energy above the lowest (kcal/mol) |
| --- | --- | --- |
| 1 | C1-C2-C3-C4 -180°; C2-C3-C4-C5 179°; C1-C2-C12-C13 111°; N14-C15-O16-H38 -179°; C3 on C4 equatorial; C9 on C8 equatorial; N10 on C11 equatorial | 0.00 |
| 2 | C1-C2-C3-C4 -178°; C2-C3-C4-C5 175°; C1-C2-C12-C13 -72°; N14-C15-O16-H38 177°; C3 on C4 equatorial; C9 on C8 equatorial; N10 on C11 equatorial | 0.94 |
| 3 | C1-C2-C3-C4 52°; C2-C3-C4-C5 -179°; C1-C2-C12-C13 6°; N14-C15-O16-H38 177° | 2.74 |
| 4 | C1-C2-C3-C4 -60°; C2-C3-C4-C5 -64°; C1-C2-C12-C13 116°; N14-C15-O16-H38 178°; C3 on C4 equatorial; C9 on C8 equatorial; N10 on C11 equatorial | 2.97 |
| 5 | C1-C2-C3-C4 50°; C2-C3-C4-C5 -179°; C1-C2-C12-C13 -170°; N14-C15-O16-H38 -179° | 3.75 |